Bonds broken and formed (computed, gas phase, 298.15 K, bond dissociation enthalpies in kJ/mol, machine-learned potential, ±2 kJ/mol):

C1CCN(C2CC2)C1 + hydrogen peroxide (OO) -> OC1CCN(C2CC2)C1 + water (O); broken C-H in C1CCN(C2CC2)C1 408.1, O-O in hydrogen peroxide (OO) 209.5; formed C-O in OC1CCN(C2CC2)C1 397.3, H-O in water (O) 496.4; ΔH 617.6 - 893.7 = -276.1 kJ/mol

C=CC1CCN(Br)C1 + ammonia (N) -> C=CN + BrN1CCCC1; broken C-C in C=CC1CCN(Br)C1 412.2, N-H in ammonia (N) 448.6; formed C-N in C=CN 427.3, C-H in BrN1CCCC1 409.9; ΔH 860.8 - 837.2 = 23.6 kJ/mol

C=CC1CCN(C(N)=O)C1 + water (O) -> NC(=O)N1CCC(O)C1 + ethylene (C=C); broken C-C in C=CC1CCN(C(N)=O)C1 417.0, O-H in water (O) 496.4; formed C-O in NC(=O)N1CCC(O)C1 398.5, C-H in ethylene (C=C) 462.1; ΔH 913.4 - 860.6 = 52.8 kJ/mol